Proton affinities (computed, isolated molecules, 298.15 K, ±0.5 kcal/mol):

**C=CCC(CO)=NO**

| ion formed | atom | proton affinity (kcal/mol) |
| --- | --- | --- |
| C=CCC(CO)=[NH+]O | N | 214.2 |
| C=CCC(CO)=N[OH2+] | O | 194.0 |

**C=CCCC(=NO)C(C)=O**

| ion formed | atom | proton affinity (kcal/mol) |
| --- | --- | --- |
| C=CCCC(=[NH+]O)C(C)=O | N | 206.4 |
| C=CCCC(=NO)C(C)=[OH+] | O | 201.2 |

**C=CCCC(=NO)c1ccco1**

| ion formed | atom | proton affinity (kcal/mol) |
| --- | --- | --- |
| C=CCCC(=[NH+]O)c1ccco1 | N | 219.9 |
| C=CCCC(=N[OH2+])c1ccco1 | O | 193.4 |

**C=CCCC(C#CC)=NO**

| ion formed | atom | proton affinity (kcal/mol) |
| --- | --- | --- |
| C=CCCC(C#CC)=[NH+]O | N | 217.7 |
| C=CCCC(C#CC)=N[OH2+] | O | 192.3 |